**Geometry, calculated (gas phase, Å, at the energy minimum)**

**CN(C)/C=C/C=C\C=C/B(O)O, C8H14BNO2**

Rotational constants (GHz): 3.434, 0.248, 0.233

26
C8H14BNO2
C -0.264 0.804 0.347
H -0.974 -3.996 -3.963
H -1.287 2.615 0.026
H 1.022 -5.670 -1.971
H 0.861 2.786 3.552
C -0.617 2.067 0.679
B 0.078 -3.999 -2.350
C -0.176 4.203 1.681
C -0.805 0.178 -0.834
C 0.316 -2.023 -0.648
H -0.214 4.657 2.669
H -1.027 4.561 1.105
O 0.440 -5.293 -2.631
H 0.783 -1.694 0.274
H 0.431 1.176 2.969
C 0.600 -3.275 -1.078
H 1.722 2.087 2.164
H 1.280 -3.838 -0.444
H 0.743 4.529 1.181
H 0.426 0.254 0.970
C 0.748 2.171 2.662
N -0.253 2.762 1.807
O -0.758 -3.396 -3.245
H -1.486 0.792 -1.414
H -1.036 -1.387 -2.211
C -0.555 -1.071 -1.297

**CN(C)/C=C/C=C\C=C\B(O)O, C8H14BNO2**

Rotational constants (GHz): 2.113, 0.274, 0.244

26
C8H14BNO2
O -5.035 -1.559 2.413
H 2.165 -1.651 -1.383
H -4.117 -2.966 0.753
H -1.556 -0.589 0.545
H -1.334 2.053 2.161
H 2.413 1.963 -0.509
C -1.858 0.162 1.266
C 1.923 1.045 -0.813
C 0.148 1.544 0.768
C -3.007 -0.049 1.942
H -3.306 0.708 2.665
C 2.070 -0.922 -2.197
C 0.758 0.692 -0.222
O -3.498 -2.235 0.789
H 4.285 1.549 -1.656
H 0.270 -0.233 -0.491
H 4.516 -0.133 -1.144
H -5.238 -0.878 3.053
H 4.371 0.266 -2.866
C -1.008 1.317 1.437
B -3.878 -1.309 1.718
H 2.629 -1.282 -3.057
H 0.684 2.460 0.995
N 2.572 0.380 -1.823
H 1.020 -0.849 -2.474
C 4.013 0.517 -1.870

**N#C[C@@H](CCCl)c1ccco1, C8H8ClNO**

Rotational constants (GHz): 1.146, 0.754, 0.536

19
C8H8ClNO
H -0.893 -0.759 2.970
H 0.889 1.576 0.599
C -0.055 1.191 0.212
C -0.256 -1.529 -2.104
H -0.024 -1.265 1.509
H 1.761 -2.199 -2.543
C 1.095 -1.532 -2.027
C 0.274 0.091 -0.739
Cl 1.285 0.098 2.890
N -1.299 3.166 -0.989
O -0.780 -0.546 -1.320
H -1.115 1.543 2.056
C -0.260 -0.424 2.155
C 1.443 -0.470 -1.130
H -0.968 -2.123 -2.646
H -1.870 0.346 1.004
H 2.426 -0.167 -0.815
C -0.915 0.704 1.390
C -0.740 2.297 -0.471

**CN(C)c1ccc2ccc(C=O)cc2n1, C12H12N2O**

Rotational constants (GHz): 1.610, 0.315, 0.265

27
C12H12N2O
C 1.506 -1.087 -0.799
H 1.866 3.029 -2.584
H 2.321 -1.475 -1.387
C -1.960 -1.612 2.517
C 2.612 0.570 -2.818
H 1.177 -2.917 0.228
O -4.111 -0.243 3.862
C 0.868 -1.889 0.097
H 0.243 2.315 -2.716
C -0.576 -0.035 0.628
H 3.421 -0.003 -2.370
C -2.333 -0.268 2.280
C -0.211 -1.380 0.862
C -1.660 0.502 1.360
C -3.458 0.334 3.022
H -1.946 1.530 1.176
H -0.618 -3.181 1.977
H 2.085 -0.069 -3.534
C -0.918 -2.154 1.814
C 1.130 2.405 -2.083
C 1.075 0.273 -0.948
H 3.060 1.396 -3.363
N 0.056 0.768 -0.270
H 0.830 2.875 -1.153
H -3.680 1.383 2.756
H -2.513 -2.183 3.249
N 1.734 1.115 -1.805

**C1CC[C@@]2(Oc3nnno3)SCCC[C@@H]2C1, C10H15N3O2S**

Rotational constants (GHz): 0.677, 0.441, 0.347

31
C10H15N3O2S
H -2.174 -2.182 -1.144
H -1.925 0.350 -0.695
C 2.357 -0.235 0.379
C 0.253 -0.915 -1.622
H -0.501 -0.664 -2.372
H -1.585 -3.314 0.062
S 0.553 1.754 -1.299
C -1.525 -1.247 0.679
H -0.689 1.033 2.002
O 3.091 -0.248 1.482
C -1.205 2.635 0.660
H -2.396 1.116 1.610
O 1.074 -0.108 0.575
H 0.739 -2.565 -0.324
C -1.403 -2.335 -0.382
H 0.316 3.851 -0.297
N 4.342 -0.484 -0.257
H 0.022 -3.034 -1.852
H 1.226 -0.875 -2.104
H -0.840 -1.456 1.504
C -0.034 -2.298 -1.049
C 0.190 2.844 0.099
H -2.533 -1.238 1.097
N 4.423 -0.422 0.987
C -1.222 0.144 0.119
C 0.158 0.164 -0.549
N 3.053 -0.373 -0.715
H -1.942 2.841 -0.120
H 0.945 2.691 0.871
C -1.394 1.219 1.188
H -1.373 3.352 1.466